Acidities (calculated, gas phase, 298.15 K, ±0.03 eV)

COC(=O)c1nc2ccc(OC(C)=O)cc2[nH]1

ion formed                             atom  deprotonation enthalpy (eV)
COC(=O)c1nc2ccc(OC(C)=O)cc2[n-]1       N     14.428
[CH2-]C(=O)Oc1ccc2nc(C(=O)OC)[nH]c2c1  C     15.483

CS(=O)(=O)c1ccc(-c2ccccc2)nc1

ion formed                          atom  deprotonation enthalpy (eV)
[CH2-]S(=O)(=O)c1ccc(-c2ccccc2)nc1  C     15.511

COc1ccc(S)nc1

ion formed        atom  deprotonation enthalpy (eV)
COc1ccc([S-])nc1  S     14.818